Conformers (computed, isolated molecules, atoms numbered as in the SMILES, hydrogens last, ±0.1 kcal/mol)

**CS/C(=N/c1nnns1)[C@H](Cl)c1nnc(OC/C=N/O)o1**

{"conformer": "1", "shape": "C1-S2-C3-N4 -5°; C3-N4-C5-N6 -9°; S2-C3-C10-Cl11 21°; C3-C10-C12-N13 16°; N14-C15-O16-C17 -1°", "energy_above_the_lowest_kcal_per_mol": 0.00}
{"conformer": "2", "shape": "C1-S2-C3-N4 -3°; C3-N4-C5-N6 -52°; S2-C3-C10-Cl11 116°; C3-C10-C12-N13 -109°; N14-C15-O16-C17 1°", "energy_above_the_lowest_kcal_per_mol": 1.09}
{"conformer": "3", "shape": "C1-S2-C3-N4 -3°; C3-N4-C5-N6 -42°; S2-C3-C10-Cl11 -91°; C3-C10-C12-N13 -37°; N14-C15-O16-C17 5°", "energy_above_the_lowest_kcal_per_mol": 2.58}
{"conformer": "4", "shape": "C1-S2-C3-N4 -4°; C3-N4-C5-N6 -43°; S2-C3-C10-Cl11 -90°; C3-C10-C12-N13 -39°; N14-C15-O16-C17 3°", "energy_above_the_lowest_kcal_per_mol": 3.23}
{"conformer": "5", "shape": "C1-S2-C3-N4 4°; C3-N4-C5-N6 51°; S2-C3-C10-Cl11 -127°; C3-C10-C12-N13 -41°; N14-C15-O16-C17 11°", "energy_above_the_lowest_kcal_per_mol": 3.72}

**CS/C(=N\c1nnns1)[C@H](Cl)c1nnc(OC/C=N/O)o1**

{"conformer": "1", "shape": "C1-S2-C3-N4 -15°; C3-N4-C5-N6 -55°; S2-C3-C10-Cl11 -82°; C3-C10-C12-N13 -107°; N14-C15-O16-C17 2°", "energy_above_the_lowest_kcal_per_mol": 0.00}
{"conformer": "2", "shape": "C1-S2-C3-N4 -37°; C3-N4-C5-N6 117°; S2-C3-C10-Cl11 44°; C3-C10-C12-N13 2°; N14-C15-O16-C17 1°", "energy_above_the_lowest_kcal_per_mol": 0.48}
{"conformer": "3", "shape": "C1-S2-C3-N4 76°; C3-N4-C5-N6 -85°; S2-C3-C10-Cl11 -64°; C3-C10-C12-N13 -110°; N14-C15-O16-C17 2°", "energy_above_the_lowest_kcal_per_mol": 2.88}
{"conformer": "4", "shape": "C1-S2-C3-N4 -90°; C3-N4-C5-N6 73°; S2-C3-C10-Cl11 180°; C3-C10-C12-N13 -131°; N14-C15-O16-C17 2°", "energy_above_the_lowest_kcal_per_mol": 3.30}
{"conformer": "5", "shape": "C1-S2-C3-N4 78°; C3-N4-C5-N6 -84°; S2-C3-C10-Cl11 73°; C3-C10-C12-N13 -85°; N14-C15-O16-C17 1°", "energy_above_the_lowest_kcal_per_mol": 4.24}

**CSC(=O)[C@H](C(=O)[C@H]1CCC[C@H](C#N)C1)C(C)C**

{"conformer": "1", "shape": "C1-S2-C3-O4 -1°; S2-C3-C5-C6 -114°; C3-C5-C6-O7 157°; C5-C6-C8-C9 86°; C3-C5-C16-C17 -54°; C6 on C8 equatorial; C13 on C12 axial", "energy_above_the_lowest_kcal_per_mol": 0.00}
{"conformer": "2", "shape": "C1-S2-C3-O4 9°; S2-C3-C5-C6 47°; C3-C5-C6-O7 -134°; C5-C6-C8-C9 95°; C3-C5-C16-C17 61°; C6 on C8 equatorial; C13 on C12 axial", "energy_above_the_lowest_kcal_per_mol": 0.67}
{"conformer": "3", "shape": "C1-S2-C3-O4 -2°; S2-C3-C5-C6 58°; C3-C5-C6-O7 -89°; C5-C6-C8-C9 -53°; C3-C5-C16-C17 -173°; C6 on C8 equatorial; C13 on C12 axial", "energy_above_the_lowest_kcal_per_mol": 1.11}
{"conformer": "4", "shape": "C1-S2-C3-O4 1°; S2-C3-C5-C6 -136°; C3-C5-C6-O7 -137°; C5-C6-C8-C9 59°; C3-C5-C16-C17 69°; C6 on C8 equatorial; C13 on C12 axial", "energy_above_the_lowest_kcal_per_mol": 1.29}
{"conformer": "5", "shape": "C1-S2-C3-O4 -2°; S2-C3-C5-C6 -90°; C3-C5-C6-O7 128°; C5-C6-C8-C9 -40°; C3-C5-C16-C17 -65°; C6 on C8 equatorial; C13 on C12 axial", "energy_above_the_lowest_kcal_per_mol": 2.45}

**CSC(=O)[C@H](C(=O)[C@H]1CCC[C@@H](C#N)C1)C(C)C**

{"conformer": "1", "shape": "C1-S2-C3-O4 1°; S2-C3-C5-C6 -128°; C3-C5-C6-O7 -135°; C5-C6-C8-C9 76°; C3-C5-C16-C17 -71°; C6 on C8 equatorial; C13 on C12 equatorial", "energy_above_the_lowest_kcal_per_mol": 0.00}
{"conformer": "2", "shape": "C1-S2-C3-O4 -1°; S2-C3-C5-C6 -121°; C3-C5-C6-O7 -100°; C5-C6-C8-C9 -91°; C3-C5-C16-C17 -175°; C6 on C8 equatorial; C13 on C12 equatorial", "energy_above_the_lowest_kcal_per_mol": 0.47}
{"conformer": "3", "shape": "C1-S2-C3-O4 -5°; S2-C3-C5-C6 -84°; C3-C5-C6-O7 -28°; C5-C6-C8-C9 151°; C3-C5-C16-C17 -57°; C6 on C8 equatorial; C13 on C12 equatorial", "energy_above_the_lowest_kcal_per_mol": 1.41}
{"conformer": "4", "shape": "C1-S2-C3-O4 1°; S2-C3-C5-C6 24°; C3-C5-C6-O7 -86°; C5-C6-C8-C9 -50°; C3-C5-C16-C17 57°; C6 on C8 equatorial; C13 on C12 equatorial", "energy_above_the_lowest_kcal_per_mol": 2.60}
{"conformer": "5", "shape": "C1-S2-C3-O4 0°; S2-C3-C5-C6 -118°; C3-C5-C6-O7 -112°; C5-C6-C8-C9 65°; C3-C5-C16-C17 -50°", "energy_above_the_lowest_kcal_per_mol": 4.64}

**CSC(=O)[C@H](C(=O)[C@@H]1CCC[C@H](C#N)C1)C(C)C**

{"conformer": "1", "shape": "C1-S2-C3-O4 -2°; S2-C3-C5-C6 -99°; C3-C5-C6-O7 128°; C5-C6-C8-C9 -137°; C3-C5-C16-C17 -62°; C6 on C8 equatorial; C13 on C12 equatorial", "energy_above_the_lowest_kcal_per_mol": 0.00}
{"conformer": "2", "shape": "C1-S2-C3-O4 -1°; S2-C3-C5-C6 -112°; C3-C5-C6-O7 -96°; C5-C6-C8-C9 -153°; C3-C5-C16-C17 -54°; C6 on C8 equatorial; C13 on C12 equatorial", "energy_above_the_lowest_kcal_per_mol": 1.10}
{"conformer": "3", "shape": "C1-S2-C3-O4 -2°; S2-C3-C5-C6 70°; C3-C5-C6-O7 -102°; C5-C6-C8-C9 -153°; C3-C5-C16-C17 -53°; C6 on C8 equatorial; C13 on C12 equatorial", "energy_above_the_lowest_kcal_per_mol": 1.14}
{"conformer": "4", "shape": "C1-S2-C3-O4 -1°; S2-C3-C5-C6 -121°; C3-C5-C6-O7 -102°; C5-C6-C8-C9 38°; C3-C5-C16-C17 -52°; C6 on C8 equatorial; C13 on C12 equatorial", "energy_above_the_lowest_kcal_per_mol": 2.51}
{"conformer": "5", "shape": "C1-S2-C3-O4 1°; S2-C3-C5-C6 31°; C3-C5-C6-O7 -117°; C5-C6-C8-C9 -147°; C3-C5-C16-C17 52°; C6 on C8 equatorial; C13 on C12 equatorial", "energy_above_the_lowest_kcal_per_mol": 3.05}

**CSC(=O)[C@H](C(=O)[C@@H]1CCC[C@@H](C#N)C1)C(C)C**

{"conformer": "1", "shape": "C1-S2-C3-O4 -1°; S2-C3-C5-C6 -112°; C3-C5-C6-O7 -110°; C5-C6-C8-C9 -104°; C3-C5-C16-C17 -51°; C6 on C8 equatorial; C13 on C12 axial", "energy_above_the_lowest_kcal_per_mol": 0.00}
{"conformer": "2", "shape": "C1-S2-C3-O4 -3°; S2-C3-C5-C6 -88°; C3-C5-C6-O7 -48°; C5-C6-C8-C9 -78°; C3-C5-C16-C17 -64°; C6 on C8 equatorial; C13 on C12 axial", "energy_above_the_lowest_kcal_per_mol": 0.25}
{"conformer": "3", "shape": "C1-S2-C3-O4 -2°; S2-C3-C5-C6 -88°; C3-C5-C6-O7 -52°; C5-C6-C8-C9 -72°; C3-C5-C16-C17 -64°; C6 on C8 axial; C13 on C12 equatorial", "energy_above_the_lowest_kcal_per_mol": 0.85}
{"conformer": "4", "shape": "C1-S2-C3-O4 2°; S2-C3-C5-C6 -152°; C3-C5-C6-O7 -120°; C5-C6-C8-C9 -130°; C3-C5-C16-C17 -175°; C6 on C8 equatorial; C13 on C12 axial", "energy_above_the_lowest_kcal_per_mol": 1.19}
{"conformer": "5", "shape": "C1-S2-C3-O4 1°; S2-C3-C5-C6 -128°; C3-C5-C6-O7 -138°; C5-C6-C8-C9 -112°; C3-C5-C16-C17 57°; C6 on C8 axial; C13 on C12 equatorial", "energy_above_the_lowest_kcal_per_mol": 2.07}